**Computed bond lengths and angles of O=C(O)c1ncccc1/N=C/n1cc(F)c(Cl)n1 (gas phase, atoms numbered as in the SMILES, hydrogens last)**

bond: length (Å)
O1=C2: 1.203
C2-O3: 1.332
C2-C4: 1.511
C4:N5: 1.342
N5:C6: 1.326
C6:C7: 1.392
C7:C8: 1.381
C8:C9: 1.399
C9-N10: 1.399
N10=C11: 1.265
C11-N12: 1.383
N12:C13: 1.366
C13:C14: 1.363
C14-F15: 1.321
C14:C16: 1.415
C16-Cl17: 1.697
C16:N18: 1.315
C9:C4: 1.402
N18:N12: 1.356

angle: value (degrees)
O1-C2-O3: 122.3
O1-C2-C4: 124.8
O3-C2-C4: 112.9
C2-C4-N5: 113.4
C2-C4-C9: 124.3
N5-C4-C9: 122.3
C4-N5-C6: 119.7
N5-C6-C7: 122.1
C6-C7-C8: 118.7
C7-C8-C9: 120.0
C8-C9-N10: 117.7
C8-C9-C4: 117.3
N10-C9-C4: 124.9
C9-N10-C11: 118.7